# Conformers (calculated, gas phase, atoms numbered as in the SMILES, hydrogens last, ±0.1 kcal/mol)

## O=C(Nc1ccccc1)[C@@H]1CS[C@@H]2CCC[C@H]2C1

| conformer | shape | ΔE (kcal/mol) |
| --- | --- | --- |
| 1 | O1-C2-N3-C4 -3°; C2-N3-C4-C5 2°; O1-C2-C10-C11 77° | 0.00 |
| 2 | O1-C2-N3-C4 -2°; C2-N3-C4-C5 -179°; O1-C2-C10-C11 79° | 0.01 |
| 3 | O1-C2-N3-C4 -1°; C2-N3-C4-C5 -3°; O1-C2-C10-C11 72° | 0.02 |
| 4 | O1-C2-N3-C4 -1°; C2-N3-C4-C5 -178°; O1-C2-C10-C11 -157° | 1.69 |

## O=C(Nc1ccccc1)[C@@H]1CS[C@H]2CCC[C@@H]2C1

| conformer | shape | ΔE (kcal/mol) |
| --- | --- | --- |
| 1 | O1-C2-N3-C4 0°; C2-N3-C4-C5 179°; O1-C2-C10-C11 64°; C2 on C10 equatorial; C14 on C13 equatorial; C16 on C17 equatorial | 0.00 |
| 2 | O1-C2-N3-C4 0°; C2-N3-C4-C5 -179°; O1-C2-C10-C11 68°; C2 on C10 equatorial; C14 on C13 equatorial; C16 on C17 equatorial | 0.01 |
| 3 | O1-C2-N3-C4 -1°; C2-N3-C4-C5 -180°; O1-C2-C10-C11 -111°; C2 on C10 equatorial; C14 on C13 equatorial; C16 on C17 equatorial | 1.85 |
| 4 | O1-C2-N3-C4 -179°; C2-N3-C4-C5 -51°; O1-C2-C10-C11 51°; C2 on C10 equatorial; C14 on C13 equatorial; C16 on C17 equatorial | 2.86 |

## O=C(Nc1ccccc1)[C@@H]1Cc2ccccc2CN1

| conformer | shape | ΔE (kcal/mol) |
| --- | --- | --- |
| 1 | O1-C2-N3-C4 -1°; C2-N3-C4-C5 178°; O1-C2-C10-C11 -34°; hydrogen bond N3-H···N19 2.10 Å | 0.00 |
| 2 | O1-C2-N3-C4 -1°; C2-N3-C4-C5 4°; O1-C2-C10-C11 -52°; hydrogen bond N3-H···N19 2.04 Å | 0.85 |
| 3 | O1-C2-N3-C4 0°; C2-N3-C4-C5 180°; O1-C2-C10-C11 -24°; hydrogen bond N3-H···N19 2.13 Å | 1.08 |
| 4 | O1-C2-N3-C4 3°; C2-N3-C4-C5 -7°; O1-C2-C10-C11 -86° | 1.39 |

## O=C(Nc1ccccc1)[C@@H]1NC[C@@H]2CCCc3cncnc3[C@@H]2N1

| conformer | shape | ΔE (kcal/mol) |
| --- | --- | --- |
| 1 | O1-C2-N3-C4 -1°; C2-N3-C4-C5 -175°; O1-C2-C10-N11 143°; hydrogen bond N11-H···N21 2.28 Å | 0.00 |
| 2 | O1-C2-N3-C4 0°; C2-N3-C4-C5 10°; O1-C2-C10-N11 144°; hydrogen bond N3-H···N11 2.17 Å; hydrogen bond N11-H···N21 2.29 Å | 0.02 |
| 3 | O1-C2-N3-C4 -1°; C2-N3-C4-C5 -1°; O1-C2-C10-N11 -160°; C2 on C10 equatorial; C14 on C13 axial; C22 on C23 equatorial; hydrogen bond N3-H···N11 2.13 Å | 0.56 |
| 4 | O1-C2-N3-C4 -1°; C2-N3-C4-C5 179°; O1-C2-C10-N11 -153°; hydrogen bond N3-H···N11 2.12 Å; hydrogen bond N24-H···N21 2.16 Å | 2.29 |
| 5 | O1-C2-N3-C4 5°; C2-N3-C4-C5 173°; O1-C2-C10-N11 -80°; hydrogen bond N3-H···N21 2.16 Å; hydrogen bond N3-H···N24 2.15 Å | 2.35 |